Calculated enthalpies of homolysis (gas phase, 298.15 K, machine-learned potential, ±2 kJ/mol)

COCC=CC=Cc1ccc(OC)cc1:

| bond | radicals formed | enthalpy of homolysis (kJ/mol) |
| --- | --- | --- |
| C-O | COCC=CC=Cc1ccc([O])cc1 + [CH3] | 251.6 |
| C-O | C[O] + [CH2]C=CC=Cc1ccc(OC)cc1 | 262.1 |
| C-H | CO[CH]C=CC=Cc1ccc(OC)cc1 + [H] | 309.1 |
| C-O | [CH3] + COc1ccc(C=CC=CC[O])cc1 | 350.7 |
| C-H | [CH2]OCC=CC=Cc1ccc(OC)cc1 + [H] | 402.7 |
| C-H | [CH2]Oc1ccc(C=CC=CCOC)cc1 + [H] | 408.6 |
| C-H | COCC=[C]C=Cc1ccc(OC)cc1 + [H] | 409.2 |
| C-C | [CH2]OC + [CH]=CC=Cc1ccc(OC)cc1 | 413.4 |
| C-O | COCC=CC=Cc1cc[c]cc1 + C[O] | 427.7 |
| C-H | COCC=C[C]=Cc1ccc(OC)cc1 + [H] | 429.4 |
| C-H | COCC=CC=[C]c1ccc(OC)cc1 + [H] | 441.7 |
| C-H | COC[C]=CC=Cc1ccc(OC)cc1 + [H] | 460.9 |
| C-H | COCC=CC=Cc1[c]cc(OC)cc1 + [H] | 468.6 |
| C-H | COCC=CC=Cc1c[c]c(OC)cc1 + [H] | 470.8 |
| C-C | [CH]=CCOC + [CH]=Cc1ccc(OC)cc1 | 492.2 |
| C-C | [CH]=CC=CCOC + COc1cc[c]cc1 | 499.0 |

c1ccc2sccc2c1:

| bond | radicals formed | enthalpy of homolysis (kJ/mol) |
| --- | --- | --- |
| C-H | [c]1cccc2sccc12 + [H] | 472.6 |
| C-H | [c]1ccc2ccsc2c1 + [H] | 472.9 |
| C-H | [c]1ccc2sccc2c1 + [H] | 473.0 |
| C-H | [c]1cccc2ccsc12 + [H] | 474.5 |
| C-H | [c]1csc2ccccc12 + [H] | 484.2 |
| C-H | [c]1cc2ccccc2s1 + [H] | 489.7 |

O=C(OCCl)c1cccc(C2CC2)c1:

| bond | radicals formed | enthalpy of homolysis (kJ/mol) |
| --- | --- | --- |
| C-Cl | [CH2]OC(=O)c1cccc(C2CC2)c1 + [Cl] | 338.8 |
| C-O | [O]C(=O)c1cccc(C2CC2)c1 + [CH2]Cl | 354.8 |
| C-O | O=[C]c1cccc(C2CC2)c1 + [O]CCl | 400.0 |
| C-H | O=C(O[CH]Cl)c1cccc(C2CC2)c1 + [H] | 405.8 |
| C-H | O=C(OCCl)c1cccc([C]2CC2)c1 + [H] | 406.1 |
| C-C | O=[C]OCCl + [c]1cccc(C2CC2)c1 | 450.6 |
| C-H | O=C(OCCl)c1cccc(C2[CH]C2)c1 + [H] | 452.5 |
| C-C | O=C(OCCl)c1c[c]ccc1 + [CH]1CC1 | 469.8 |
| C-H | O=C(OCCl)c1cc[c]c(C2CC2)c1 + [H] | 471.1 |
| C-H | O=C(OCCl)c1c[c]cc(C2CC2)c1 + [H] | 472.5 |
| C-H | O=C(OCCl)c1[c]ccc(C2CC2)c1 + [H] | 476.9 |
| C-H | O=C(OCCl)c1[c]c(C2CC2)ccc1 + [H] | 478.7 |

CS(=O)CB(O)O:

| bond | radicals formed | enthalpy of homolysis (kJ/mol) |
| --- | --- | --- |
| C-S | [CH3] + O=[S]CB(O)O | 236.9 |
| C-S | C[S]=O + [CH2]B(O)O | 238.4 |
| C-H | CS(=O)[CH]B(O)O + [H] | 398.9 |
| C-H | [CH2]S(=O)CB(O)O + [H] | 425.5 |
| C-B | [CH2]S(C)=O + O[B]O | 463.4 |
| O-H | CS(=O)CB([O])O + [H] | 492.4 |
| B-O | CS(=O)C[B]O + [OH] | 633.3 |